**Conformers (calculated, isolated molecules, atoms numbered as in the SMILES, hydrogens last, machine-learned potential, ±0.4 kJ/mol)**

**CC(=O)N[C@@H]1C[C@@H]1[S@@](C)=O**

| conformer | shape | relative energy (kJ/mol) |
| --- | --- | --- |
| 1 | C1-C2-N4-C5 -178°; C2-N4-C5-C6 -154°; C6-C7-S8-C9 -144°; hydrogen bond N4-H···O10 2.05 Å | 0.00 |
| 2 | C1-C2-N4-C5 -178°; C2-N4-C5-C6 -160°; C6-C7-S8-C9 -144°; hydrogen bond N4-H···O10 2.05 Å | 0.05 |
| 3 | C1-C2-N4-C5 -173°; C2-N4-C5-C6 -171°; C6-C7-S8-C9 -143°; hydrogen bond N4-H···O10 2.09 Å | 0.64 |
| 4 | C1-C2-N4-C5 -175°; C2-N4-C5-C6 -74°; C6-C7-S8-C9 118° | 8.12 |
| 5 | C1-C2-N4-C5 -179°; C2-N4-C5-C6 -71°; C6-C7-S8-C9 117° | 8.29 |

**CC(=O)N[C@@H]1C[C@H]1[S@@](C)=O**

| conformer | shape | relative energy (kJ/mol) |
| --- | --- | --- |
| 1 | C1-C2-N4-C5 175°; C2-N4-C5-C6 148°; C6-C7-S8-C9 163° | 0.00 |
| 2 | C1-C2-N4-C5 -177°; C2-N4-C5-C6 38°; C6-C7-S8-C9 -75° | 3.38 |
| 3 | C1-C2-N4-C5 -10°; C2-N4-C5-C6 151°; C6-C7-S8-C9 -79° | 6.47 |
| 4 | C1-C2-N4-C5 -172°; C2-N4-C5-C6 -68°; C6-C7-S8-C9 -79° | 6.95 |

**C=CO[C@@H](/C=C/SC)c1cccs1**

| conformer | shape | relative energy (kJ/mol) |
| --- | --- | --- |
| 1 | C1-C2-O3-C4 2°; C2-O3-C4-C5 164°; O3-C4-C5-C6 -3°; C5-C6-S7-C8 -148°; O3-C4-C9-C10 141° | 0.00 |
| 2 | C1-C2-O3-C4 2°; C2-O3-C4-C5 164°; O3-C4-C5-C6 -5°; C5-C6-S7-C8 -151°; O3-C4-C9-C10 141° | 0.05 |
| 3 | C1-C2-O3-C4 -7°; C2-O3-C4-C5 81°; O3-C4-C5-C6 9°; C5-C6-S7-C8 150°; O3-C4-C9-C10 101° | 0.30 |
| 4 | C1-C2-O3-C4 -10°; C2-O3-C4-C5 83°; O3-C4-C5-C6 6°; C5-C6-S7-C8 -150°; O3-C4-C9-C10 102° | 1.26 |
| 5 | C1-C2-O3-C4 -9°; C2-O3-C4-C5 82°; O3-C4-C5-C6 7°; C5-C6-S7-C8 -165°; O3-C4-C9-C10 -100° | 1.75 |